**Computed bond dissociation enthalpy by substituent (gas phase, 298.15 K, machine-learned potential, ±0.02 eV)**

| substituent | molecule | product | bond dissociation enthalpy (eV) |
| --- | --- | --- | --- |
| methylthio | CSc1cccc(CCF)c1 | CSc1c[c]ccc1 + [CH2]CF | 4.489 |
| methyl | Cc1cccc(CCF)c1 | Cc1c[c]ccc1 + [CH2]CF | 4.490 |
| H | FCCc1ccccc1 | [CH2]CF + [c]1ccccc1 | 4.492 |
| cyclopropyl | FCCc1cccc(C2CC2)c1 | [CH2]CF + [c]1cccc(C2CC2)c1 | 4.493 |
| amino | Nc1cccc(CCF)c1 | Nc1c[c]ccc1 + [CH2]CF | 4.494 |
| 4-methylphenyl | Cc1ccc(-c2cccc(CCF)c2)cc1 | Cc1ccc(-c2c[c]ccc2)cc1 + [CH2]CF | 4.497 |
| chloro | FCCc1cccc(Cl)c1 | [CH2]CF + Clc1c[c]ccc1 | 4.497 |
| phenyl | FCCc1cccc(-c2ccccc2)c1 | [CH2]CF + [c]1cccc(-c2ccccc2)c1 | 4.498 |
| oxiranyl | FCCc1cccc(C2CO2)c1 | [CH2]CF + [c]1cccc(C2CO2)c1 | 4.499 |
| ethynyl | C#Cc1cccc(CCF)c1 | C#Cc1c[c]ccc1 + [CH2]CF | 4.502 |
| carbamoyl | NC(=O)c1cccc(CCF)c1 | NC(=O)c1c[c]ccc1 + [CH2]CF | 4.514 |